Tautomers, computed (isolated molecules, 298.15 K, ±0.5 kcal/mol)

tautomer A            tautomer B            ΔH (A to B) (kcal/mol)  ΔG (A to B) (kcal/mol)
CC(=O)Nc1nc(C)c[nH]1  C=C(O)Nc1nc(C)c[nH]1  26.3                    26.2
CC(=O)Nc1nc(C)c[nH]1  CC(O)=Nc1nc(C)c[nH]1  3.9                     4.7
CC(=O)Nc1nc(C)c[nH]1  CC(=O)Nc1ncc(C)[nH]1  0.5                     0.5
CC(=O)Nc1nc(C)c[nH]1  CC(O)=Nc1ncc(C)[nH]1  4.4                     5.3